**Conformers (calculated, gas phase, atoms numbered as in the SMILES, hydrogens last, ±0.1 kcal/mol)**

NS(=O)(=O)C1(C(F)F)CCCC1

conformer,shape,energy above the lowest (kcal/mol)
1,H13-N1-S2-O3 42°; N1-S2-C5-C6 -72°; S2-C5-C6-F7 61°,0.00
2,H13-N1-S2-O3 24°; N1-S2-C5-C6 71°; S2-C5-C6-F7 177°,0.75
3,H13-N1-S2-O3 -12°; N1-S2-C5-C6 62°; S2-C5-C6-F7 -171°,2.35
4,H13-N1-S2-O3 1°; N1-S2-C5-C6 -178°; S2-C5-C6-F7 171°,2.65
5,H13-N1-S2-O3 154°; N1-S2-C5-C6 72°; S2-C5-C6-F7 -50°,3.54

C[C@H](COc1ccccc1)c1cccc(Cc2nc[nH]n2)c1

conformer,shape,energy above the lowest (kcal/mol)
1,C1-C2-C3-O4 -57°; C2-C3-O4-C5 -123°; C3-O4-C5-C6 -140°; C1-C2-C11-C12 -143°; C14-C15-C16-C17 -123°,0.00
2,C1-C2-C3-O4 60°; C2-C3-O4-C5 -179°; C3-O4-C5-C6 178°; C1-C2-C11-C12 -124°; C14-C15-C16-C17 -115°,1.20
3,C1-C2-C3-O4 60°; C2-C3-O4-C5 -180°; C3-O4-C5-C6 -2°; C1-C2-C11-C12 52°; C14-C15-C16-C17 -89°,1.45
4,C1-C2-C3-O4 174°; C2-C3-O4-C5 177°; C3-O4-C5-C6 4°; C1-C2-C11-C12 53°; C14-C15-C16-C17 112°,1.84
5,C1-C2-C3-O4 -58°; C2-C3-O4-C5 -177°; C3-O4-C5-C6 -1°; C1-C2-C11-C12 -127°; C14-C15-C16-C17 97°,2.07